**Computed reaction energies (isolated molecules, 298.15 K, ±3 kJ/mol)**

reaction: heat of reaction (kJ/mol) | Gibbs energy of reaction (kJ/mol) | log10 K
- C=CSC(C=C)c1ccc(F)cc1 + O[N+](=O)[O-] -> C=CSC(C=C)c1ccc(F)cc1[N+](=O)[O-] + O: -106 | -99 | 17.3
- C=CSC(C=C)c1ccc(OC)cc1 + [H][H] -> C=CC(SCC)c1ccc(OC)cc1: -126 | -89 | 15.6
- C=CSC(C=C)c1cccs1 + [H][H] -> C=CC(SCC)c1cccs1: -127 | -90 | 15.9
- C=CSC(N)C=C + C -> C=C + C=CSC(C)N: 18 | 13 | -2.3
- C=CSC(O)C=C + C=CC=C -> C=CC(O)SC1CC=CCC1: -167 | -104 | 18.1
- C=CSC([SiH3])C=C + C -> C=CC + C=CSC[SiH3]: 17 | 9 | -1.5